Conformers, computed (isolated molecules, atoms numbered as in the SMILES, hydrogens last, from a machine-learned potential, ±0.1 kcal/mol):

C#C[C@H]1CC[C@@H](SC)[C@H](P(C)C)[C@H](Oc2n[nH]cc2/C=N/O)C1

| conformer | shape | energy above the lowest (kcal/mol) |
| --- | --- | --- |
| 1 | C5-C6-S7-C8 -74°; C6-C9-P10-C11 161°; C9-C13-O14-C15 152°; C13-O14-C15-N16 1°; C18-C19-C20-N21 0° | 0.00 |
| 2 | C5-C6-S7-C8 -64°; C6-C9-P10-C11 56°; C9-C13-O14-C15 79°; C13-O14-C15-N16 11°; C18-C19-C20-N21 -179° | 1.10 |
| 3 | C5-C6-S7-C8 -73°; C6-C9-P10-C11 161°; C9-C13-O14-C15 77°; C13-O14-C15-N16 6°; C18-C19-C20-N21 -1° | 1.20 |
| 4 | C5-C6-S7-C8 -70°; C6-C9-P10-C11 -7°; C9-C13-O14-C15 154°; C13-O14-C15-N16 4°; C18-C19-C20-N21 2° | 1.21 |
| 5 | C5-C6-S7-C8 -75°; C6-C9-P10-C11 96°; C9-C13-O14-C15 156°; C13-O14-C15-N16 -4°; C18-C19-C20-N21 4° | 1.62 |

C#C[C@H]1CC[C@@H](SC)[C@H](P(C)C)[C@H](Oc2n[nH]cc2/C=N\O)C1

| conformer | shape | energy above the lowest (kcal/mol) |
| --- | --- | --- |
| 1 | C5-C6-S7-C8 -79°; C6-C9-P10-C11 -153°; C9-C13-O14-C15 160°; C13-O14-C15-N16 2°; C18-C19-C20-N21 2° | 0.00 |
| 2 | C5-C6-S7-C8 -79°; C6-C9-P10-C11 85°; C9-C13-O14-C15 151°; C13-O14-C15-N16 5°; C18-C19-C20-N21 3° | 1.37 |
| 3 | C5-C6-S7-C8 -65°; C6-C9-P10-C11 49°; C9-C13-O14-C15 152°; C13-O14-C15-N16 -8°; C18-C19-C20-N21 -3° | 1.61 |
| 4 | C5-C6-S7-C8 -71°; C6-C9-P10-C11 -60°; C9-C13-O14-C15 156°; C13-O14-C15-N16 -7°; C18-C19-C20-N21 0° | 1.99 |
| 5 | C5-C6-S7-C8 -74°; C6-C9-P10-C11 61°; C9-C13-O14-C15 162°; C13-O14-C15-N16 104°; C18-C19-C20-N21 -3° | 2.55 |

COC(=O)c1cccc(-c2ccccc2)c1

| conformer | shape | energy above the lowest (kcal/mol) |
| --- | --- | --- |
| 1 | C1-O2-C3-O4 0°; O2-C3-C5-C6 0°; C8-C9-C10-C11 38° | 0.00 |
| 2 | C1-O2-C3-O4 0°; O2-C3-C5-C6 179°; C8-C9-C10-C11 141° | 0.01 |

O=S(=O)(NC#Cc1cc(O)ccn1)[C@@]12CCCS[C@@H]1SCCC2

| conformer | shape | energy above the lowest (kcal/mol) |
| --- | --- | --- |
| 1 | O1-S2-N4-C5 42°; C8-C9-O10-H26 0°; O1-S2-C14-C15 -37°; S2 on C14 axial; C23 on C14 equatorial; S20 on C19 axial; S2 on C14 equatorial; C15 on C14 axial; S18 on C19 equatorial | 0.00 |
| 2 | O1-S2-N4-C5 -149°; C8-C9-O10-H26 1°; O1-S2-C14-C15 -35°; S2 on C14 axial; C23 on C14 equatorial; S20 on C19 axial; S2 on C14 equatorial; C15 on C14 axial; S18 on C19 equatorial | 0.04 |
| 3 | O1-S2-N4-C5 -151°; C8-C9-O10-H26 -179°; O1-S2-C14-C15 -37°; S2 on C14 axial; C23 on C14 equatorial; S20 on C19 axial; S2 on C14 equatorial; C15 on C14 axial; S18 on C19 equatorial | 0.87 |
| 4 | O1-S2-N4-C5 -158°; C8-C9-O10-H26 -179°; O1-S2-C14-C15 76°; S2 on C14 axial; C23 on C14 equatorial; S20 on C19 axial; S2 on C14 equatorial; C15 on C14 axial; S18 on C19 equatorial | 1.59 |
| 5 | O1-S2-N4-C5 -48°; C8-C9-O10-H26 179°; O1-S2-C14-C15 23° | 1.70 |

C=CCCN(C)/C=C/c1ccco1

| conformer | shape | energy above the lowest (kcal/mol) |
| --- | --- | --- |
| 1 | C1-C2-C3-C4 -121°; C2-C3-C4-N5 66°; C3-C4-N5-C6 -83°; C4-N5-C7-C8 -158°; C7-C8-C9-C10 -180° | 0.00 |
| 2 | C1-C2-C3-C4 0°; C2-C3-C4-N5 -179°; C3-C4-N5-C6 -70°; C4-N5-C7-C8 -154°; C7-C8-C9-C10 179° | 0.18 |
| 3 | C1-C2-C3-C4 -120°; C2-C3-C4-N5 66°; C3-C4-N5-C6 -90°; C4-N5-C7-C8 6°; C7-C8-C9-C10 179° | 0.83 |
| 4 | C1-C2-C3-C4 117°; C2-C3-C4-N5 63°; C3-C4-N5-C6 -125°; C4-N5-C7-C8 -9°; C7-C8-C9-C10 179° | 0.90 |
| 5 | C1-C2-C3-C4 -117°; C2-C3-C4-N5 177°; C3-C4-N5-C6 131°; C4-N5-C7-C8 8°; C7-C8-C9-C10 -179° | 1.08 |

CSc1ccc(C(C)=O)nc1

| conformer | shape | energy above the lowest (kcal/mol) |
| --- | --- | --- |
| 1 | C1-S2-C3-C4 -2°; C5-C6-C7-C8 -180° | 0.00 |
| 2 | C1-S2-C3-C4 178°; C5-C6-C7-C8 179° | 0.02 |
| 3 | C1-S2-C3-C4 -179°; C5-C6-C7-C8 3° | 5.71 |
| 4 | C1-S2-C3-C4 1°; C5-C6-C7-C8 2° | 5.75 |